**Heats of reaction (calculated, gas phase, 298.15 K, ±0.03 eV)**

reaction,ΔH (eV)
OCC=COC(F)(F)F → O=CC=COC(F)(F)F + hydrogen ([H][H]),0.633
OCC=C[SiH3] + methane (C) → C=C[SiH3] + ethanol (CCO),0.221
OCC=Cc1ccco1 + methane (C) → allyl alcohol (C=CCO) + 2-methylfuran (Cc1ccco1),0.328
OCCC=CC(F)(F)F + hydrogen bromide (Br) → OCCCC(Br)C(F)(F)F,-0.621
OCCC=CC1CC1 + bromine (BrBr) → OCCC(Br)C(Br)C1CC1,-1.264
SC=CC1CC1 + chlorine (ClCl) → SC=CC1CC1Cl + hydrogen chloride (Cl),-1.252